Bond strengths, computed (gas phase, 298.15 K, ±0.5 kcal/mol)

CCOc1cncs1

bond	radicals formed	bond dissociation enthalpy (kcal/mol)
C-O	[CH2]C + [O]c1cncs1	54.3
C-C	[CH3] + [CH2]Oc1cncs1	90.2
C-H	C[CH]Oc1cncs1 + [H]	97.1
C-O	CC[O] + [c]1cncs1	103.0
C-H	[CH2]COc1cncs1 + [H]	103.0
C-H	CCOc1cn[c]s1 + [H]	110.3
C-H	CCOc1[c]ncs1 + [H]	114.6

CCOc1cnnnc1

bond	radicals formed	bond dissociation enthalpy (kcal/mol)
C-O	[CH2]C + [O]c1cnnnc1	74.9
C-C	[CH3] + [CH2]Oc1cnnnc1	90.8
C-H	C[CH]Oc1cnnnc1 + [H]	97.5
C-O	CC[O] + [c]1cnnnc1	102.0
C-H	[CH2]COc1cnnnc1 + [H]	103.1
C-H	CCOc1[c]nnnc1 + [H]	105.5